One bond to hydrogen stretched or pressed: computed positions (Å) and forces (eV/Å, ±0.009); atoms in the order of the SMILES, hydrogens last

molecule                            bond     relaxed length (Å)  length (Å)  force on H, away from its neighbour (eV/Å)  energy above the relaxed shape (eV)
CC(=O)[C@@H]1CC[C@@H]1c1ccc(Cl)cc1  C4–H18   1.090               0.959       6.283                                       0.358
CN(/C=C/B(O)O)CC(N)=O               C8–H20   1.088               1.415       -4.497                                      0.996
O=C(Cc1ccc(F)cc1)/N=C/CCO           C10–H21  1.082               0.995       3.885                                       0.155
CS(=O)(=O)/C=C/C=C\c1ccc(Cl)cc1     C5–H19   1.082               0.996       3.888                                       0.155
C=CC/C=C/C(=O)CC(C)=O               C1–H12   1.079               1.295       -4.203                                      0.555
F/C=C/C=C/C=C/C1CCC1                C5–H15   1.086               0.956       6.545                                       0.375

## CC(=O)[C@@H]1CC[C@@H]1c1ccc(Cl)cc1

atom  x (Å)   y (Å)   z (Å)   Fx (eV/Å)  Fy (eV/Å)  Fz (eV/Å)
C1    1.423   -1.395  1.574   -0.013     -0.006     -0.013
C2    1.662   -1.115  0.114   0.022      0.096      -0.068
O3    2.631   -0.494  -0.270  0.041      0.024      0.022
C4    0.608   -1.619  -0.841  2.262      5.249      -1.909
C5    1.010   -1.519  -2.324  0.038      0.071      -0.007
C6    0.302   -0.151  -2.403  0.000      0.008      -0.034
C7    -0.488  -0.517  -1.128  0.038      0.054      -0.015
C8    -0.822  0.511   -0.091  0.011      0.003      -0.025
C9    -2.009  0.400   0.634   -0.029     -0.009     0.010
C10   -2.339  1.309   1.631   0.018      0.016      0.010
C11   -1.463  2.350   1.908   -0.005     -0.009     -0.009
Cl12  -1.861  3.494   3.144   -0.001     0.006      0.011
C13   -0.276  2.489   1.202   0.023      -0.002     -0.015
C14   0.038   1.571   0.207   -0.035     0.011      0.027
H15   1.494   -2.469  1.752   -0.002     -0.010     0.004
H16   2.158   -0.873  2.180   -0.002     -0.006     -0.007
H17   0.416   -1.082  1.854   -0.001     0.001      0.002
H18   0.257   -2.453  -0.523  -2.343     -5.463     2.036
H19   0.507   -2.278  -2.919  -0.012     -0.015     0.000
H20   2.077   -1.531  -2.525  -0.007     0.005      -0.006
H21   1.008   0.656   -2.222  -0.011     -0.013     0.004
H22   -0.287  0.076   -3.289  -0.001     0.013      -0.009
H23   -1.401  -1.044  -1.408  -0.001     -0.012     0.007
H24   -2.693  -0.411  0.414   0.010      0.008      -0.002
H25   -3.261  1.220   2.186   -0.008     -0.005     0.001
H26   0.392   3.307   1.430   -0.011     -0.014     -0.004
H27   0.968   1.682   -0.330  0.018      0.001      -0.012

## CN(/C=C/B(O)O)CC(N)=O

atom  x (Å)   y (Å)   z (Å)   Fx (eV/Å)  Fy (eV/Å)  Fz (eV/Å)
C1    1.616   -0.025  1.888   0.038      0.059      0.037
N2    0.579   -0.490  0.991   0.295      -0.317     -0.019
C3    -0.486  0.310   0.713   -0.121     -0.032     -0.022
C4    -1.387  0.193   -0.295  0.036      0.003      0.024
B5    -2.555  1.187   -0.388  -0.041     0.034      0.026
O6    -3.528  1.134   -1.356  0.020      -0.012     0.005
O7    -2.652  2.202   0.529   0.015      -0.030     -0.030
C8    0.933   -1.592  0.135   1.870      -2.264     2.074
C9    1.783   -1.248  -1.090  0.281      -0.338     0.249
N10   1.686   0.031   -1.537  -0.071     0.035      0.055
O11   2.501   -2.085  -1.598  -0.023     0.054      -0.096
H12   1.970   -0.851  2.505   -0.019     -0.009     -0.039
H13   1.212   0.746   2.538   -0.013     0.017      -0.013
H14   2.467   0.389   1.340   -0.008     -0.017     0.008
H15   -0.603  1.129   1.413   0.008      -0.002     0.005
H16   -1.279  -0.610  -1.016  0.000      -0.003     -0.019
H17   -3.417  0.401   -1.959  -0.001     0.006      0.003
H18   -3.420  2.750   0.357   -0.009     0.006      0.002
H19   0.027   -2.087  -0.218  0.104      -0.161     0.145
H20   1.674   -2.543  0.875   -2.360     2.992      -2.388
H21   2.138   0.237   -2.410  -0.010     -0.023     0.005
H22   0.912   0.607   -1.248  0.012      0.004      -0.013

## O=C(Cc1ccc(F)cc1)/N=C/CCO

atom  x (Å)   y (Å)   z (Å)   Fx (eV/Å)  Fy (eV/Å)  Fz (eV/Å)
O1    -3.110  0.803   0.994   0.000      -0.005     -0.007
C2    -1.939  0.908   0.723   0.016      0.015      0.012
C3    -0.890  1.400   1.697   -0.009     0.003      -0.005
C4    0.350   0.547   1.667   0.022      -0.091     0.040
C5    0.359   -0.692  2.308   -0.050     0.023      0.001
C6    1.471   -1.523  2.243   0.000      -0.030     0.016
C7    2.572   -1.096  1.524   0.042      0.034      -0.026
F8    3.650   -1.894  1.456   -0.015     0.001      0.004
C9    2.603   0.126   0.879   0.009      -0.094     0.034
C10   1.482   0.944   0.958   -0.034     -3.301     1.728
N11   -1.414  0.647   -0.571  -0.012     -0.008     0.010
C12   -1.867  -0.386  -1.164  0.003      0.020      -0.025
C13   -1.427  -0.755  -2.541  -0.007     -0.012     -0.003
C14   -0.383  0.185   -3.115  0.013      0.006      -0.001
O15   0.825   0.146   -2.381  -0.006     -0.002     -0.032
H16   -1.344  1.425   2.685   0.008      0.003      -0.013
H17   -0.644  2.423   1.406   -0.002     0.003      0.008
H18   -0.514  -1.014  2.863   0.019      0.002      -0.004
H19   1.492   -2.483  2.736   0.001      -0.001     0.001
H20   3.482   0.420   0.324   -0.018     0.000      0.011
H21   1.489   1.826   0.497   0.023      3.446      -1.794
H22   -2.591  -1.036  -0.666  -0.001     -0.008     0.011
H23   -2.315  -0.785  -3.181  0.011      0.002      0.010
H24   -1.036  -1.776  -2.512  -0.002     -0.004     -0.002
H25   -0.136  -0.121  -4.130  -0.002     0.004      0.005
H26   -0.784  1.201   -3.154  0.003      -0.006     0.001
H27   0.617   0.480   -1.503  -0.010     0.000      0.016

## CS(=O)(=O)/C=C/C=C\c1ccc(Cl)cc1

atom  x (Å)   y (Å)   z (Å)   Fx (eV/Å)  Fy (eV/Å)  Fz (eV/Å)
C1    -2.294  3.846   -0.579  0.027      -0.017     -0.004
S2    -2.272  2.561   0.634   0.058      0.011      -0.037
O3    -3.501  2.635   1.367   -0.026     -0.006     0.009
O4    -1.013  2.623   1.315   0.027      0.011      0.025
C5    -2.314  1.093   -0.318  3.322      0.774      1.602
C6    -1.238  0.297   -0.374  0.052      0.052      0.040
C7    -1.219  -0.956  -1.101  -0.016     0.016      -0.002
C8    -0.219  -1.859  -1.084  0.027      0.008      0.027
C9    1.008   -1.824  -0.279  -0.016     -0.005     -0.037
C10   1.041   -1.362  1.039   -0.020     0.003      0.030
C11   2.225   -1.352  1.764   0.018      0.012      0.016
C12   3.391   -1.813  1.168   -0.022     -0.003     -0.020
Cl13  4.869   -1.803  2.065   0.007      0.000      0.002
C14   3.384   -2.300  -0.133  0.007      -0.005     0.009
C15   2.193   -2.311  -0.842  0.016      -0.010     0.018
H16   -2.326  4.781   -0.023  0.001      0.004      0.000
H17   -1.390  3.784   -1.178  -0.029     0.005      0.018
H18   -3.186  3.743   -1.190  -0.004     0.003      -0.001
H19   -3.190  0.879   -0.741  -3.421     -0.828     -1.651
H20   -0.343  0.622   0.142   0.000      -0.012     -0.006
H21   -2.073  -1.159  -1.736  -0.005     -0.005     0.001
H22   -0.309  -2.708  -1.752  -0.003     -0.008     -0.013
H23   0.131   -1.036  1.522   0.003      -0.002     -0.005
H24   2.245   -0.997  2.784   -0.002     -0.006     -0.011
H25   4.298   -2.669  -0.575  -0.005     0.005      0.000
H26   2.181   -2.696  -1.853  0.000      0.002      -0.011

## C=CC/C=C/C(=O)CC(C)=O

atom  x (Å)   y (Å)   z (Å)   Fx (eV/Å)  Fy (eV/Å)  Fz (eV/Å)
C1    2.426   -1.390  -0.993  1.970      -3.069     -0.894
C2    3.042   -0.209  -0.966  0.186      -0.205     -0.079
C3    2.396   1.108   -0.629  -0.062     -0.006     0.013
C4    0.925   1.010   -0.393  0.026      -0.009     -0.030
C5    0.327   1.371   0.748   -0.017     0.009      0.035
C6    -1.113  1.225   1.019   -0.026     0.002      0.014
O7    -1.572  1.506   2.110   0.015      -0.007     -0.027
C8    -2.020  0.650   -0.063  -0.014     0.009      0.033
C9    -1.928  -0.869  -0.022  0.029      -0.027     -0.032
C10   -2.749  -1.549  1.036   0.012      -0.019     -0.007
O11   -1.210  -1.473  -0.788  -0.026     0.025      0.031
H12   3.081   -2.464  -1.302  -2.134     3.480      1.000
H13   1.373   -1.500  -0.770  0.038      -0.196     -0.042
H14   4.098   -0.156  -1.204  -0.010     0.013      0.003
H15   2.576   1.800   -1.458  0.001      -0.013     -0.003
H16   2.885   1.545   0.245   0.004      -0.011     0.003
H17   0.337   0.590   -1.200  -0.001     0.001      0.001
H18   0.900   1.765   1.579   0.001      0.003      -0.003
H19   -3.032  0.971   0.175   0.015      -0.002     -0.001
H20   -1.734  0.991   -1.053  0.005      0.002      -0.019
H21   -3.804  -1.473  0.767   -0.001     0.002      -0.001
H22   -2.467  -2.594  1.116   -0.006     0.018      -0.002
H23   -2.626  -1.037  1.990   0.000      0.003      0.008

## F/C=C/C=C/C=C/C1CCC1

atom  x (Å)   y (Å)   z (Å)   Fx (eV/Å)  Fy (eV/Å)  Fz (eV/Å)
F1    4.380   4.851   0.986   -0.009     -0.013     -0.009
C2    3.780   3.885   0.275   0.005      0.005      0.006
C3    2.783   3.163   0.786   -0.006     0.001      0.009
C4    2.126   2.119   0.032   -0.002     -0.079     -0.156
C5    1.113   1.374   0.516   2.081      -1.042     -5.851
C6    0.457   0.326   -0.235  0.079      0.016      -0.114
C7    -0.553  -0.416  0.245   -0.025     -0.004     0.017
C8    -1.242  -1.497  -0.500  0.012      0.019      0.034
C9    -2.790  -1.466  -0.602  -0.026     0.013      0.018
C10   -2.789  -3.003  -0.468  0.010      -0.018     -0.007
C11   -1.387  -2.889  0.168   -0.015     -0.013     -0.011
H12   4.194   3.776   -0.717  0.002      0.005      0.005
H13   2.457   3.368   1.797   0.000      0.011      0.015
H14   2.478   1.935   -0.978  0.021      0.019      0.003
H15   0.801   1.535   1.405   -2.140     1.100      6.087
H16   0.816   0.142   -1.242  -0.012     -0.021     -0.018
H17   -0.908  -0.226  1.256   0.001      -0.006     -0.008
H18   -0.808  -1.607  -1.495  0.005      0.001      -0.010
H19   -3.218  -0.995  0.284   0.012      -0.012     -0.013
H20   -3.229  -1.018  -1.490  0.000      0.003      -0.009
H21   -3.580  -3.467  0.117   0.006      0.005      -0.004
H22   -2.739  -3.483  -1.444  -0.004     0.007      0.011
H23   -0.641  -3.644  -0.070  0.000      -0.002     0.001
H24   -1.456  -2.783  1.251   0.004      0.003      0.007